A relaxed molecule: calculated positions (Å); atoms in no particular order

16
C7H7NO
C -0.101 2.996 0.080
H -1.072 -1.569 0.956
O 0.990 -1.881 -0.756
C -0.498 2.105 -0.633
C -0.262 -0.849 1.059
H 0.249 3.784 0.701
H -1.702 1.297 -2.216
H 1.682 -2.153 -0.148
H -0.674 0.102 1.394
H -0.942 -0.994 -1.975
C -0.969 1.045 -1.461
C 0.694 -1.346 2.046
H 1.213 0.099 -0.182
C -0.552 -0.220 -1.328
C 0.438 -0.664 -0.299
N 1.506 -1.755 2.761

Bonds of each atom but hydrogen, with their lengths:
C1: C4 1.208, H6 1.063
O3: H8 0.960, C15 1.412
C4: C1 1.208, C11 1.425
C5: H2 1.089, H9 1.089, C12 1.461, C15 1.539
C11: C4 1.425, H7 1.082, C14 1.339
C12: C5 1.461, N16 1.157
C14: H10 1.082, C11 1.339, C15 1.495
C15: O3 1.412, C5 1.539, H13 1.094, C14 1.495
N16: C12 1.157

Double bond: C11=C14
Triple bonds: C1#C4, C12#N16

SMILES: C#C/C=C\[C@H](O)CC#N

Atoms in the order of the SMILES: C1, C4, C11, C14, C15, O3, C5, C12, N16